**Geometry, computed (gas phase, Å, at the energy minimum)**

CS(=O)(=O)CC(=S)c1ccc(Cl)cc1, C9H9ClO2S2:

Rotational constants (GHz): 0.981, 0.245, 0.207

23
CS(=O)(=O)CC(=S)c1ccc(Cl)cc1 C9H9ClO2S2
C 2.0324 -1.8584 2.2520
S 0.6658 -0.7558 2.3961
O 1.1139 0.5632 2.0557
O 0.0263 -0.9943 3.6556
C -0.5079 -1.3009 1.1486
C -0.0630 -1.1266 -0.2808
S 0.7577 -2.3481 -0.9957
C -0.4122 0.1235 -0.9743
C -0.3393 0.1929 -2.3732
C -0.6651 1.3544 -3.0487
C -1.0605 2.4737 -2.3217
Cl -1.4663 3.9269 -3.1582
C -1.1359 2.4383 -0.9368
C -0.8211 1.2631 -0.2691
H 2.7186 -1.5503 3.0379
H 1.6908 -2.8756 2.4178
H 2.4916 -1.7484 1.2752
H -0.6904 -2.3515 1.3596
H -1.4031 -0.7280 1.3908
H -0.0298 -0.6835 -2.9241
H -0.6182 1.4014 -4.1262
H -1.4332 3.3200 -0.3896
H -0.8506 1.2641 0.8090

CS(=O)(=O)CC(F)=S, C3H5FO2S2:

Rotational constants (GHz): 2.641, 0.984, 0.861

13
CS(=O)(=O)CC(F)=S C3H5FO2S2
C -1.6885 0.1867 -0.0563
S -0.3539 -0.8275 -0.6015
O -0.4906 -1.0342 -2.0102
O -0.2270 -1.9333 0.2956
C 1.1006 0.2160 -0.4014
C 1.4741 0.4188 1.0288
F 2.2510 -0.5686 1.4619
S 1.0338 1.6274 1.9862
H -1.7540 1.0658 -0.6904
H -2.5754 -0.4326 -0.1702
H -1.5418 0.4538 0.9857
H 0.8942 1.1606 -0.8952
H 1.8775 -0.3329 -0.9330

C[S@@](=O)C(=S)CCC(=O)O, C5H8O3S2:

Rotational constants (GHz): 1.589, 0.629, 0.582

18
C[S@@](=O)C(=S)CCC(=O)O C5H8O3S2
C -0.7048 0.3439 -2.5478
S -0.1899 -1.3359 -2.1285
O 1.2736 -1.3934 -2.3372
C -0.5020 -1.1093 -0.3492
S -2.0233 -1.1794 0.1819
C 0.7512 -0.9294 0.4498
C 0.5286 -0.2655 1.7920
C 0.0751 1.1601 1.6327
O 0.0037 1.7601 0.5909
O -0.2339 1.7164 2.8170
H -0.1259 1.0472 -1.9525
H -0.4882 0.4545 -3.6076
H -1.7696 0.4439 -2.3552
H 1.1942 -1.9200 0.5830
H 1.4652 -0.3748 -0.1616
H -0.2125 -0.7928 2.3909
H 1.4547 -0.2528 2.3680
H -0.4960 2.6274 2.6334

C[S@@](=O)C(=S)CS(C)(=O)=O, C4H8O3S3:

Rotational constants (GHz): 1.239, 0.727, 0.566

18
C[S@@](=O)C(=S)CS(C)(=O)=O C4H8O3S3
C -2.1617 -1.4852 0.2245
S -0.4590 -1.9201 0.6092
O 0.3136 -1.8606 -0.6572
C -0.0529 -0.4340 1.5714
S -0.8109 -0.1372 2.9609
C 1.0836 0.3612 1.0145
S 0.5241 1.5157 -0.2776
C 1.2550 0.9083 -1.7598
O 1.1109 2.7846 0.0310
O -0.9018 1.3913 -0.3892
H -2.7094 -1.3990 1.1591
H -2.5420 -2.3119 -0.3702
H -2.1592 -0.5526 -0.3323
H 1.5230 0.9904 1.7833
H 1.8317 -0.2869 0.5579
H 2.3354 0.9753 -1.6671
H 0.9195 -0.1131 -1.9147
H 0.9002 1.5737 -2.5438

C[S@@](=O)C(=S)Cc1ccc(F)cc1, C9H9FOS2:

Rotational constants (GHz): 1.076, 0.389, 0.338

22
C[S@@](=O)C(=S)Cc1ccc(F)cc1 C9H9FOS2
C -1.3796 -0.3040 -2.2315
S -2.3044 0.9712 -1.3459
O -2.9150 0.3215 -0.1642
C -0.8333 1.9028 -0.8047
S -0.0676 2.8174 -1.8908
C -0.4920 1.7423 0.6471
C 0.3075 0.4671 0.8296
C -0.2907 -0.6895 1.3259
C 0.4435 -1.8633 1.4627
C 1.7749 -1.8574 1.0915
F 2.4897 -2.9869 1.2188
C 2.3996 -0.7277 0.5926
C 1.6526 0.4360 0.4618
H -2.1287 -0.9801 -2.6364
H -0.8146 0.1688 -3.0303
H -0.7328 -0.8218 -1.5269
H 0.0856 2.6082 0.9637
H -1.4138 1.6792 1.2253
H -1.3406 -0.6758 1.5813
H -0.0028 -2.7681 1.8469
H 3.4430 -0.7686 0.3178
H 2.1194 1.3288 0.0659